Calculated isomers (isolated molecules, 298.15 K)

C8H14N2O2 (±0.2 kcal/mol):

| isomer | enthalpy above the lowest of these (kcal/mol) |
| --- | --- |
| NN[C@@H]1C[C@@H]2CC[C@@H](C(=O)O)[C@H]21 | 19.9 |
| NN[C@@H]1C[C@@H]2CC[C@H](C(=O)O)[C@H]21 | 19.6 |
| NN[C@@H]1C[C@@H]2CC[C@@H](C(=O)O)[C@@H]21 | 0.7 |
| NN[C@@H]1C[C@@H]2CC[C@H](C(=O)O)[C@@H]21 | 0.0 |

C9H16N2O2 (±0.6 kcal/mol):

| isomer | enthalpy above the lowest of these (kcal/mol) |
| --- | --- |
| O=[N+]([O-])N[C@@H]1CCC[C@H](C2CC2)C1 | 119.3 |
| C=C[C@@H](CN)OC/C=C\NC(C)=O | 62.3 |
| CC(=O)N[C@@H]1CCC[C@H]1NC(C)=O | 7.6 |
| CC(=O)N[C@@H]1CCCC[C@H]1C(N)=O | 0.0 |

C12H23F3N2O (±0.3 kcal/mol):

| isomer | enthalpy above the lowest of these (kcal/mol) |
| --- | --- |
| CCOCN(CC(F)(F)F)[C@@H]1CC[C@H](C)[C@@H]1CN | 1.9 |
| CCOCN(CC(F)(F)F)[C@@H]1CC[C@@H](C)[C@H]1CN | 1.8 |
| CCOCN(CC(F)(F)F)[C@@H]1CC[C@@H](C)[C@@H]1CN | 0.7 |
| CCOCN(CC(F)(F)F)[C@@H]1CC[C@H](C)[C@H]1CN | 0.0 |

C4H4F4O (±0.19 kcal/mol):

| isomer | enthalpy above the lowest of these (kcal/mol) |
| --- | --- |
| FC[C@@H]1O[C@@H]1C(F)(F)F | 1.9 |
| FC[C@@H]1O[C@H]1C(F)(F)F | 0.0 |

C12H20S (±0.2 kcal/mol):

| isomer | enthalpy above the lowest of these (kcal/mol) |
| --- | --- |
| C1C[C@@H]2CC[C@H]3CCSCC[C@]23C1 | 18.6 |
| C1C[C@@H]2CC[C@@H]3CCSCC[C@]23C1 | 13.4 |
| C1C[C@@H]2CC[C@H]3CCSCC[C@@]23C1 | 2.2 |
| C1C[C@@H]2CC[C@@H]3CCSCC[C@@]23C1 | 0.0 |

C13H14N2O (±0.7 kcal/mol):

| isomer | enthalpy above the lowest of these (kcal/mol) |
| --- | --- |
| CCc1ccc2cnnc(CC(C)=O)c2c1 | 29.5 |
| N[C@@H](Cc1ccncc1)Oc1ccccc1 | 23.5 |
| CC(=O)c1ccc2ccc(N(C)C)cc2n1 | 18.3 |
| CN(C)c1cccc2ccc(C(N)=O)cc12 | 5.5 |
| CC(=O)Nc1ccc(-c2ccc(C)cc2)[nH]1 | 0.9 |
| CNc1cc2ccccc2cc1NC(C)=O | 0.0 |